Computed electron affinities of radicals (gas phase, 298.15 K, ±0.6 kcal/mol):

radical: anion | electron affinity (kcal/mol)
CCC1(C([NH])=O)CCCC([N+](=O)[O-])C1: CCC1(C([NH-])=O)CCCC([N+](=O)[O-])C1 | 78.6